## Conformers of N[C@H](C(=O)CC(=O)Oc1nccnn1)C1CC1 (computed, isolated molecules, atoms numbered as in the SMILES, hydrogens last, machine-learned potential, ±0.4 kJ/mol)

| conformer | shape | ΔE (kJ/mol) |
| --- | --- | --- |
| 1 | H18-N1-C2-C3 160°; N1-C2-C3-O4 152°; C2-C3-C5-C6 69°; C3-C5-C6-O7 -150°; C5-C6-O8-C9 -177° | 0.00 |
| 2 | H18-N1-C2-C3 -39°; N1-C2-C3-O4 17°; C2-C3-C5-C6 -60°; C3-C5-C6-O7 -19°; C5-C6-O8-C9 180° | 2.78 |
| 3 | H18-N1-C2-C3 -135°; N1-C2-C3-O4 3°; C2-C3-C5-C6 -45°; C3-C5-C6-O7 112°; C5-C6-O8-C9 172°; hydrogen bond N1-H···O4 2.14 Å | 3.51 |
| 4 | H18-N1-C2-C3 -64°; N1-C2-C3-O4 -23°; C2-C3-C5-C6 -68°; C3-C5-C6-O7 -4°; C5-C6-O8-C9 -178° | 5.92 |
| 5 | H18-N1-C2-C3 87°; N1-C2-C3-O4 -151°; C2-C3-C5-C6 38°; C3-C5-C6-O7 41°; C5-C6-O8-C9 -180° | 7.85 |